Computed electron affinities of radicals (isolated molecules, 298.15 K, machine-learned potential, ±3 kJ/mol):

radical,anion,electron affinity (kJ/mol)
CC(=O)c1cccc(CC[N]O)c1C(C)(C)C,CC(=O)c1cccc(CC[N-]O)c1C(C)(C)C,79.7
CC(=O)c1cccc(CCN[O])c1C(C)(C)C,CC(=O)c1cccc(CCN[O-])c1C(C)(C)C,92.0
CC(=O)c1ccnc(C=C(N[NH])c2ccncn2)c1,CC(=O)c1ccnc(C=C(N[NH-])c2ccncn2)c1,182.3
[CH2]C(=O)c1ccc(Oc2c(C)ccc3scnc23)cc1Cl,[CH2-]C(=O)c1ccc(Oc2c(C)ccc3scnc23)cc1Cl,200.3
[CH2]C(=O)c1cccc2c(Br)cnnc12,[CH2-]C(=O)c1cccc2c(Br)cnnc12,212.2
CC(=O)c1ccnc(C=C([N]N)c2ccncn2)c1,CC(=O)c1ccnc(C=C([N-]N)c2ccncn2)c1,213.7
[CH2]C(=O)c1cccc(CCNO)c1C(C)(C)C,[CH2-]C(=O)c1cccc(CCNO)c1C(C)(C)C,216.0
CC(=O)c1cccc2cc(Br)c(OC(=C[O])C(C)(C)C)cc12,CC(=O)c1cccc2cc(Br)c(OC(=C[O-])C(C)(C)C)cc12,226.5
CC(=O)c1cccc2nc3c(cc12)[C](C#N)CCC3,CC(=O)c1cccc2nc3c(cc12)[C-](C#N)CCC3,226.8
[CH2]C(=O)c1cccc2nc3c(cc12)C(C#N)CCC3,[CH2-]C(=O)c1cccc2nc3c(cc12)C(C#N)CCC3,236.2
[CH2]C(=O)c1ccc2[nH]nnc2c1CC(c1nccs1)[Si](C)(C)C,[CH2-]C(=O)c1ccc2[nH]nnc2c1CC(c1nccs1)[Si](C)(C)C,238.6
[CH2]C(=O)c1cccc(NC(=O)Nc2cnn(C=CF)c2)c1,[CH2-]C(=O)c1cccc(NC(=O)Nc2cnn(C=CF)c2)c1,242.4
[CH2]C(=O)c1ccnc(C=C(NN)c2ccncn2)c1,[CH2-]C(=O)c1ccnc(C=C(NN)c2ccncn2)c1,246.0
[CH2]C(=O)c1cccc(C(N)=O)c1CN,[CH2-]C(=O)c1cccc(C(N)=O)c1CN,248.5
[CH2]C(=O)c1cccc2cc(Br)c(OC(=CO)C(C)(C)C)cc12,[CH2-]C(=O)c1cccc2cc(Br)c(OC(=CO)C(C)(C)C)cc12,264.8
CC(=O)c1cccc(C(F)(F)F)c1[N]Cc1nc[nH]c1C#N,CC(=O)c1cccc(C(F)(F)F)c1[N-]Cc1nc[nH]c1C#N,266.1
CC(=O)c1cccc(NC(=O)[N]c2cnn(C=CF)c2)c1,CC(=O)c1cccc(NC(=O)[N-]c2cnn(C=CF)c2)c1,282.0
[CH2]C(=O)c1cccnc1C(=O)Nc1ccc(C=O)cc1,[CH2-]C(=O)c1cccnc1C(=O)Nc1ccc(C=O)cc1,292.2
CC(=O)c1cccc([N]C(=O)Nc2cnn(C=CF)c2)c1,CC(=O)c1cccc([N-]C(=O)Nc2cnn(C=CF)c2)c1,306.3
CC(=O)c1cccc(C([NH])=O)c1CN,CC(=O)c1cccc(C([NH-])=O)c1CN,326.2
CC(=O)c1cccc(C(F)(F)F)c1NCC1=C(C#N)[N]C=N1,CC(=O)c1cccc(C(F)(F)F)c1NCc1nc[n-]c1C#N,355.6
CC(=O)c1ccc2c(c1CC(c1nccs1)[Si](C)(C)C)N=N[N]2,CC(=O)c1ccc2[n-]nnc2c1CC(c1nccs1)[Si](C)(C)C,375.4
CC(=O)c1cccc(C(N)=O)c1B([O])O,CC(=O)c1cccc(C(N)=O)c1B([O-])O,378.9